Computed conformers (gas phase, atoms numbered as in the SMILES, hydrogens last, machine-learned potential, ±0.4 kJ/mol):

**Cc1nnncc1OC(=O)[C@H]1CC[C@@H](C)[C@H]1C(F)(F)F**

conformer: shape, energy above the lowest (kJ/mol)
- 1: C6-C7-O8-C9 49°; C7-O8-C9-O10 1°; O8-C9-C11-C12 151°; C14-C16-C17-F18 -48°, 0.0
- 2: C6-C7-O8-C9 -42°; C7-O8-C9-O10 -10°; O8-C9-C11-C12 171°; C14-C16-C17-F18 171°, 0.4
- 3: C6-C7-O8-C9 48°; C7-O8-C9-O10 -2°; O8-C9-C11-C12 146°; C14-C16-C17-F18 65°, 0.5
- 4: C6-C7-O8-C9 -49°; C7-O8-C9-O10 1°; O8-C9-C11-C12 -21°; C14-C16-C17-F18 52°, 4.3

**Cc1nnncc1[P@](C)[C@H](C)C=O**

- 1: C6-C7-P8-C9 -6°; C7-P8-C10-C11 171°; P8-C10-C12-O13 96°, 0.0
- 2: C6-C7-P8-C9 4°; C7-P8-C10-C11 37°; P8-C10-C12-O13 122°, 5.2
- 3: C6-C7-P8-C9 -13°; C7-P8-C10-C11 165°; P8-C10-C12-O13 -97°, 5.5
- 4: C6-C7-P8-C9 23°; C7-P8-C10-C11 -65°; P8-C10-C12-O13 -96°, 8.5
- 5: C6-C7-P8-C9 111°; C7-P8-C10-C11 -170°; P8-C10-C12-O13 -102°, 11.7

**Cc1nnncc1S[C@H](c1nnn[nH]1)N(C)C**

- 1: C6-C7-S8-C9 -63°; C7-S8-C9-C10 -80°; S8-C9-C10-N11 26°; S8-C9-N15-C16 -74°, 0.0
- 2: C6-C7-S8-C9 -119°; C7-S8-C9-C10 -130°; S8-C9-C10-N11 25°; S8-C9-N15-C16 55°, 1.2
- 3: C6-C7-S8-C9 50°; C7-S8-C9-C10 -128°; S8-C9-C10-N11 25°; S8-C9-N15-C16 -70°, 3.9
- 4: C6-C7-S8-C9 -67°; C7-S8-C9-C10 61°; S8-C9-C10-N11 24°; S8-C9-N15-C16 61°, 6.2
- 5: C6-C7-S8-C9 36°; C7-S8-C9-C10 64°; S8-C9-C10-N11 94°; S8-C9-N15-C16 -50°, 6.9